Computed conformers (isolated molecules, atoms numbered as in the SMILES, hydrogens last, ±0.004 eV)

CC(C)(C)c1cccc(/C=C\O)c1

conformer: shape | ΔE (eV)
1: C1-C2-C5-C6 116°; C8-C9-C10-C11 137°; C10-C11-O12-H28 -5° | 0.000
2: C1-C2-C5-C6 122°; C8-C9-C10-C11 42°; C10-C11-O12-H28 5° | 0.009
3: C1-C2-C5-C6 178°; C8-C9-C10-C11 179°; C10-C11-O12-H28 179° | 0.054
4: C1-C2-C5-C6 -1°; C8-C9-C10-C11 0°; C10-C11-O12-H28 180° | 0.058

CC(C)/C=C/c1cccc(-c2cccs2)c1

1: C1-C2-C4-C5 117°; C4-C5-C6-C7 -17°; C9-C10-C11-C12 25° | 0.000
2: C1-C2-C4-C5 122°; C4-C5-C6-C7 20°; C9-C10-C11-C12 -154° | 0.001
3: C1-C2-C4-C5 116°; C4-C5-C6-C7 159°; C9-C10-C11-C12 -154° | 0.001
4: C1-C2-C4-C5 116°; C4-C5-C6-C7 161°; C9-C10-C11-C12 153° | 0.002
5: C1-C2-C4-C5 3°; C4-C5-C6-C7 20°; C9-C10-C11-C12 25° | 0.015

CC(C)/C=C\c1cccc(-c2cccs2)c1

1: C1-C2-C4-C5 111°; C4-C5-C6-C7 139°; C9-C10-C11-C12 24° | 0.000
2: C1-C2-C4-C5 108°; C4-C5-C6-C7 143°; C9-C10-C11-C12 -153° | 0.005
3: C1-C2-C4-C5 128°; C4-C5-C6-C7 -142°; C9-C10-C11-C12 27° | 0.009
4: C1-C2-C4-C5 111°; C4-C5-C6-C7 -42°; C9-C10-C11-C12 26° | 0.023
5: C1-C2-C4-C5 110°; C4-C5-C6-C7 -41°; C9-C10-C11-C12 -155° | 0.025

CC(C)/C=C/c1cccc(C(=O)O)c1

1: C1-C2-C4-C5 -119°; C4-C5-C6-C7 169°; C9-C10-C11-O12 178°; C10-C11-O13-H27 -180° | 0.000
2: C1-C2-C4-C5 -119°; C4-C5-C6-C7 11°; C9-C10-C11-O12 179°; C10-C11-O13-H27 180° | 0.003
3: C1-C2-C4-C5 -119°; C4-C5-C6-C7 167°; C9-C10-C11-O12 -1°; C10-C11-O13-H27 180° | 0.003
4: C1-C2-C4-C5 -120°; C4-C5-C6-C7 9°; C9-C10-C11-O12 0°; C10-C11-O13-H27 180° | 0.005
5: C1-C2-C4-C5 123°; C4-C5-C6-C7 15°; C9-C10-C11-O12 179°; C10-C11-O13-H27 180° | 0.017

CC(C)/C=C\c1cccc(C(=O)O)c1

1: C1-C2-C4-C5 109°; C4-C5-C6-C7 142°; C9-C10-C11-O12 -179°; C10-C11-O13-H27 -180° | 0.000
2: C1-C2-C4-C5 129°; C4-C5-C6-C7 -142°; C9-C10-C11-O12 0°; C10-C11-O13-H27 180° | 0.004
3: C1-C2-C4-C5 -127°; C4-C5-C6-C7 -42°; C9-C10-C11-O12 -180°; C10-C11-O13-H27 180° | 0.013
4: C1-C2-C4-C5 -128°; C4-C5-C6-C7 -41°; C9-C10-C11-O12 1°; C10-C11-O13-H27 -180° | 0.014

CC(C)/C=C/c1cccc(CF)c1

1: C1-C2-C4-C5 118°; C4-C5-C6-C7 -172°; C9-C10-C11-F12 176° | 0.000
2: C1-C2-C4-C5 118°; C4-C5-C6-C7 13°; C9-C10-C11-F12 30° | 0.006
3: C1-C2-C4-C5 -118°; C4-C5-C6-C7 16°; C9-C10-C11-F12 -180° | 0.008
4: C1-C2-C4-C5 -119°; C4-C5-C6-C7 165°; C9-C10-C11-F12 -7° | 0.010
5: C1-C2-C4-C5 -123°; C4-C5-C6-C7 14°; C9-C10-C11-F12 20° | 0.022